## Proton affinities (computed, isolated molecules, 298.15 K, machine-learned potential, ±0.5 kcal/mol)

### C#Cc1ccc(F)cn1

ion formed,atom,proton affinity (kcal/mol)
C#Cc1ccc(F)c[nH+]1,N,216.4

### O=C(Oc1cccc(Oc2cc(Cl)ccn2)c1)c1ccno1

ion formed,atom,proton affinity (kcal/mol)
O=C(Oc1cccc(Oc2cc(Cl)cc[nH+]2)c1)c1ccno1,N,226.4
O=C(Oc1cccc(Oc2cc(Cl)ccn2)c1)c1cc[nH+]o1,N,201.1
O=C(Oc1cccc([OH+]c2cc(Cl)ccn2)c1)c1ccno1,O,185.6
O=C([OH+]c1cccc(Oc2cc(Cl)ccn2)c1)c1ccno1,O,179.3

### FC(F)(F)OCCC(Cl)CCl

ion formed,atom,proton affinity (kcal/mol)
FC(F)(F)[OH+]CCC(Cl)CCl,O,174.2